**Calculated conformers (isolated molecules, atoms numbered as in the SMILES, hydrogens last, ±0.4 kJ/mol)**

**CC(=O)[C@H]1CC[C@H](C[C@H]2CCCC[C@@H]2B(O)O)SCC[C@@H]1B(O)O**

conformer: shape, energy above the lowest (kJ/mol)
1: C1-C2-C4-C5 -66°; C6-C7-C8-C9 82°; C7-C8-C9-C10 -74°; C13-C14-B15-O16 125°; C14-B15-O16-H46 180°; C8 on C9 equatorial; B15 on C14 equatorial; hydrogen bond O23-H···O3 2.11 Å, 0.0
2: C1-C2-C4-C5 -72°; C6-C7-C8-C9 55°; C7-C8-C9-C10 58°; C13-C14-B15-O16 100°; C14-B15-O16-H46 -177°; C8 on C9 equatorial; B15 on C14 equatorial, 9.0
3: C1-C2-C4-C5 -57°; C6-C7-C8-C9 162°; C7-C8-C9-C10 148°; C13-C14-B15-O16 -44°; C14-B15-O16-H46 180°; C8 on C9 equatorial; B15 on C14 equatorial; hydrogen bond O23-H···O3 2.20 Å, 12.3
4: C1-C2-C4-C5 80°; C6-C7-C8-C9 -69°; C7-C8-C9-C10 -72°; C13-C14-B15-O16 -90°; C14-B15-O16-H46 175°; C8 on C9 equatorial; B15 on C14 equatorial, 18.2

**CC(=O)[C@H]1CC[C@H](C[C@@H]2CCCC[C@@H]2B(O)O)SCC[C@H]1B(O)O**

1: C1-C2-C4-C5 63°; C6-C7-C8-C9 155°; C7-C8-C9-C10 -83°; C13-C14-B15-O16 -152°; C14-B15-O16-H46 7°; C8 on C9 axial; B15 on C14 equatorial, 0.0
2: C1-C2-C4-C5 48°; C6-C7-C8-C9 151°; C7-C8-C9-C10 -178°; C13-C14-B15-O16 -115°; C14-B15-O16-H46 179°; C8 on C9 equatorial; B15 on C14 axial, 7.1
3: C1-C2-C4-C5 82°; C6-C7-C8-C9 153°; C7-C8-C9-C10 -169°; C13-C14-B15-O16 28°; C14-B15-O16-H46 -13°; C8 on C9 axial; B15 on C14 equatorial; hydrogen bond O23-H···O3 1.95 Å, 12.6
4: C1-C2-C4-C5 35°; C6-C7-C8-C9 173°; C7-C8-C9-C10 -55°; C13-C14-B15-O16 -8°; C14-B15-O16-H46 0°, 25.3

**CC(=O)[C@H]1CC[C@H](C[C@@H]2CCCC[C@@H]2B(O)O)SCC[C@@H]1B(O)O**

1: C1-C2-C4-C5 47°; C6-C7-C8-C9 178°; C7-C8-C9-C10 -56°; C13-C14-B15-O16 -172°; C14-B15-O16-H46 -178°; C8 on C9 axial; B15 on C14 equatorial, 0.0
2: C1-C2-C4-C5 89°; C6-C7-C8-C9 153°; C7-C8-C9-C10 -133°; C13-C14-B15-O16 160°; C14-B15-O16-H46 173°; C8 on C9 axial; B15 on C14 equatorial; hydrogen bond O24-H···O3 1.98 Å, 14.9
3: C1-C2-C4-C5 93°; C6-C7-C8-C9 61°; C7-C8-C9-C10 -166°; C13-C14-B15-O16 -4°; C14-B15-O16-H46 178°; C8 on C9 axial; B15 on C14 equatorial; hydrogen bond O24-H···O3 2.12 Å, 22.8